Computed tautomeric equilibria (isolated molecules, 298.15 K, ±0.7 kcal/mol)

tautomer A,tautomer B,ΔH (A to B) (kcal/mol),ΔG (A to B) (kcal/mol)
C=C(O)Nc1cccc(N=CC(O)OC)c1,COC(=O)CNc1cccc(NC(C)=O)c1,-47.5,-48.4
COC(O)=CNc1cccc(NC(C)=O)c1,COC(=O)CNc1cccc(NC(C)=O)c1,-23.3,-23.9
COC(O)C=Nc1cccc(N=C(C)O)c1,COC(=O)CNc1cccc(NC(C)=O)c1,-32.4,-33.0
C=C(O)Nc1cccc(NCC(=O)OC)c1,COC(=O)CNc1cccc(NC(C)=O)c1,-25.1,-26.2
C=C(O)Oc1cccc(NCC(=O)OC)c1,COC(=O)CNc1cccc(OC(C)=O)c1,-24.2,-24.8
C=C(O)Oc1cccc(N=CC(O)OC)c1,COC(=O)CNc1cccc(OC(C)=O)c1,-46.7,-47.3
C=C(O)Oc1cccc(NC=C(O)OC)c1,COC(=O)CNc1cccc(OC(C)=O)c1,-50.6,-50.9
COC(O)=CNc1cccc(OC(C)=O)c1,COC(=O)CNc1cccc(OC(C)=O)c1,-25.7,-25.6
COc1cccc(N=CC(O)OC)c1,COC(=O)CNc1cccc(OC)c1,-22.0,-22.2
COC(O)=CNc1cccc(OC)c1,COC(=O)CNc1cccc(OC)c1,-24.3,-24.3